# Heats of reaction (computed, gas phase, 298.15 K, machine-learned potential, ±0.6 kcal/mol)

reaction: heat of reaction (kcal/mol)
C#CCC(=O)OCO + [H][H] ⇌ C=CCC(=O)OCO: -42.4
C#CCC(=O)OCOC + O ⇌ C#CCC(=O)O + COCO: 0.8
C#CCC(=O)OCOC(C)=O + C ⇌ C#C + CCC(=O)OCOC(C)=O: 3.3
C#CCC(=O)OCSC + O ⇌ C#CCC(=O)O + CSCO: 2.1